## Conformers (calculated, isolated molecules, atoms numbered as in the SMILES, hydrogens last, from a machine-learned potential, ±0.004 eV)

### COC(=O)[C@H](Cc1ccc(C#N)cc1)C(=O)O

conformer: shape, energy above the lowest (eV)
- 1: C1-O2-C3-O4 1°; O2-C3-C5-C6 -126°; C3-C5-C6-C7 62°; C5-C6-C7-C8 -93°; C3-C5-C15-O16 132°, 0.000
- 2: C1-O2-C3-O4 0°; O2-C3-C5-C6 -119°; C3-C5-C6-C7 59°; C5-C6-C7-C8 -94°; C3-C5-C15-O16 130°, 0.001
- 3: C1-O2-C3-O4 -2°; O2-C3-C5-C6 -102°; C3-C5-C6-C7 56°; C5-C6-C7-C8 79°; C3-C5-C15-O16 -153°; hydrogen bond O17-H···O4 1.81 Å, 0.014
- 4: C1-O2-C3-O4 3°; O2-C3-C5-C6 -156°; C3-C5-C6-C7 68°; C5-C6-C7-C8 81°; C3-C5-C15-O16 9°, 0.018
- 5: C1-O2-C3-O4 0°; O2-C3-C5-C6 -77°; C3-C5-C6-C7 167°; C5-C6-C7-C8 96°; C3-C5-C15-O16 103°, 0.030

### COC(=O)[C@H](Cc1ccc(F)cc1)C(=O)O

- 1: C1-O2-C3-O4 -1°; O2-C3-C5-C6 -60°; C3-C5-C6-C7 -60°; C5-C6-C7-C8 -82°; C3-C5-C14-O15 -177°; hydrogen bond O16-H···O4 1.71 Å, 0.000
- 2: C1-O2-C3-O4 -3°; O2-C3-C5-C6 -102°; C3-C5-C6-C7 56°; C5-C6-C7-C8 80°; C3-C5-C14-O15 -152°; hydrogen bond O16-H···O4 1.81 Å, 0.024
- 3: C1-O2-C3-O4 1°; O2-C3-C5-C6 -125°; C3-C5-C6-C7 62°; C5-C6-C7-C8 84°; C3-C5-C14-O15 133°, 0.030
- 4: C1-O2-C3-O4 3°; O2-C3-C5-C6 -155°; C3-C5-C6-C7 71°; C5-C6-C7-C8 84°; C3-C5-C14-O15 11°, 0.048
- 5: C1-O2-C3-O4 0°; O2-C3-C5-C6 -76°; C3-C5-C6-C7 167°; C5-C6-C7-C8 -84°; C3-C5-C14-O15 102°, 0.061